**Bond dissociation enthalpies, calculated (isolated molecules, 298.15 K, ±0.5 kcal/mol)**

**CCOC1CCCOC1**

bond: radicals formed, bond dissociation enthalpy (kcal/mol)
C-H: [CH2]COC1CCCOC1 + [H], 102.6
C-H: CCOC1C[CH]COC1 + [H], 100.1
C-H: CCOC1[CH]CCOC1 + [H], 99.6
C-H: CCOC1[CH]OCCC1 + [H], 97.3
C-H: CCOC1CC[CH]OC1 + [H], 96.3
C-H: CCO[C]1CCCOC1 + [H], 96.0
C-H: C[CH]OC1CCCOC1 + [H], 94.2
C-O: CC[O] + [CH]1CCCOC1, 87.1
C-C: [CH3] + [CH2]OC1CCCOC1, 86.5
C-O: [CH2]C + [O]C1CCCOC1, 85.3

**COCNc1cccc(F)c1**

C-F: COCNc1c[c]ccc1 + [F], 126.7
C-H: COCNc1cc[c]c(F)c1 + [H], 116.2
C-H: COCNc1[c]c(F)ccc1 + [H], 115.9
C-H: COCNc1[c]ccc(F)c1 + [H], 114.0
C-H: COCNc1c[c]cc(F)c1 + [H], 112.8
C-N: COC[NH] + Fc1c[c]ccc1, 102.3
C-H: [CH2]OCNc1cccc(F)c1 + [H], 96.8
C-H: CO[CH]Nc1cccc(F)c1 + [H], 93.5
N-H: COC[N]c1cccc(F)c1 + [H], 90.9
C-O: [CH3] + [O]CNc1cccc(F)c1, 84.8
C-O: C[O] + [CH2]Nc1cccc(F)c1, 80.9
C-N: [CH2]OC + [NH]c1cccc(F)c1, 75.0